Computed enthalpies of isomers (gas phase, 298.15 K):

C13H14O2 (±3 kJ/mol):

isomer	enthalpy above the lowest of these (kJ/mol)
C=CC/C=C/C(=O)COc1ccccc1	105
c1ccc(CCOCc2ccco2)cc1	52
C=Cc1cccc(C(=O)OCC2CC2)c1	41
O=C(O)/C=C/[C@H]1C[C@@H]1Cc1ccccc1	0
C=CCOC(=O)/C=C/c1ccc(C)cc1	8
C#CCC[C@H](CC=O)Oc1ccccc1	165

C10H8Cl2N2O6S3 (±1.4 kJ/mol):

isomer	enthalpy above the lowest of these (kJ/mol)
NS(=O)(=O)[C@]1(/C=N/O)S[C@@H](Cl)Sc2c(Cl)c(C(=O)O)cc(O)c21	0
NS(=O)(=O)[C@]1(/C=N\O)S[C@H](Cl)Sc2c(Cl)c(C(=O)O)cc(O)c21	35
NS(=O)(=O)[C@]1(/C=N\O)S[C@@H](Cl)Sc2c(Cl)c(C(=O)O)cc(O)c21	24
NS(=O)(=O)[C@]1(/C=N/O)S[C@H](Cl)Sc2c(Cl)c(C(=O)O)cc(O)c21	24

C8H9N7O2S (±1.2 kJ/mol):

isomer	enthalpy above the lowest of these (kJ/mol)
CCOc1ncc(/N=N/c2n[nH]nc2/C=N\O)s1	2
CCOc1ncc(/N=N/c2n[nH]nc2/C=N/O)s1	0